# Conformers (computed, gas phase, atoms numbered as in the SMILES, hydrogens last, ±0.1 kcal/mol)

## O=C(O)[C@H]1[C@@H](S)[C@H]1OCc1conn1

conformer: shape, relative energy (kcal/mol)
1: O1-C2-O3-H15 1°; O1-C2-C4-C5 -44°; C4-C5-S6-H18 53°; C5-C7-O8-C9 149°; C7-O8-C9-C10 -164°, 0.00
2: O1-C2-O3-H15 0°; O1-C2-C4-C5 -29°; C4-C5-S6-H18 27°; C5-C7-O8-C9 -83°; C7-O8-C9-C10 160°, 0.38
3: O1-C2-O3-H15 176°; O1-C2-C4-C5 -164°; C4-C5-S6-H18 83°; C5-C7-O8-C9 155°; C7-O8-C9-C10 -147°, 1.55
4: O1-C2-O3-H15 -1°; O1-C2-C4-C5 -26°; C4-C5-S6-H18 27°; C5-C7-O8-C9 -84°; C7-O8-C9-C10 -66°, 2.05

## O=C(O)[C@H]1[C@@H](S)[C@@H]1OCc1conn1

1: O1-C2-O3-H15 0°; O1-C2-C4-C5 -42°; C4-C5-S6-H18 35°; C5-C7-O8-C9 -153°; C7-O8-C9-C10 -177°, 0.00
2: O1-C2-O3-H15 1°; O1-C2-C4-C5 -40°; C4-C5-S6-H18 33°; C5-C7-O8-C9 -154°; C7-O8-C9-C10 178°, 0.02
3: O1-C2-O3-H15 1°; O1-C2-C4-C5 -43°; C4-C5-S6-H18 37°; C5-C7-O8-C9 -150°; C7-O8-C9-C10 -68°, 0.10
4: O1-C2-O3-H15 1°; O1-C2-C4-C5 -45°; C4-C5-S6-H18 37°; C5-C7-O8-C9 83°; C7-O8-C9-C10 75°, 0.90

## O=C(O)[C@H]1[C@H]2Cc3nocc3[C@H]2[C@H](OCc2ncc[nH]2)[C@@H]1[N+](=O)[O-]

1: O1-C2-O3-H25 -1°; O1-C2-C4-C5 -100°; C12-C13-O14-C15 82°; C13-O14-C15-C16 61°; O14-C15-C16-N17 -138°; hydrogen bond N20-H···O23 2.26 Å, 0.00
2: O1-C2-O3-H25 2°; O1-C2-C4-C5 72°; C12-C13-O14-C15 81°; C13-O14-C15-C16 60°; O14-C15-C16-N17 -138°; hydrogen bond N20-H···O24 2.27 Å, 1.35
3: O1-C2-O3-H25 2°; O1-C2-C4-C5 74°; C12-C13-O14-C15 97°; C13-O14-C15-C16 -66°; O14-C15-C16-N17 94°, 2.46

## O=C(O)[C@H]1[C@H]2Cc3nocc3[C@H]2[C@@H](OCc2ncc[nH]2)[C@H]1[N+](=O)[O-]

1: O1-C2-O3-H25 -2°; O1-C2-C4-C5 26°; C12-C13-O14-C15 -144°; C13-O14-C15-C16 -54°; O14-C15-C16-N17 107°, 0.00
2: O1-C2-O3-H25 -2°; O1-C2-C4-C5 26°; C12-C13-O14-C15 -169°; C13-O14-C15-C16 64°; O14-C15-C16-N17 -94°, 1.54
3: O1-C2-O3-H25 1°; O1-C2-C4-C5 -145°; C12-C13-O14-C15 -167°; C13-O14-C15-C16 66°; O14-C15-C16-N17 -92°, 2.09
4: O1-C2-O3-H25 -2°; O1-C2-C4-C5 27°; C12-C13-O14-C15 -68°; C13-O14-C15-C16 165°; O14-C15-C16-N17 -171°, 2.48

## O=C(O)[C@H]1C[C@H](C(F)(F)F)CCS1

1: O1-C2-O3-H14 -2°; O1-C2-C4-C5 -39°; C5-C6-C7-F8 57°; C2 on C4 axial; C7 on C6 equatorial, 0.00
2: O1-C2-O3-H14 -1°; O1-C2-C4-C5 -9°; C5-C6-C7-F8 57°; C2 on C4 equatorial; C7 on C6 axial, 3.55
3: O1-C2-O3-H14 0°; O1-C2-C4-C5 -112°; C5-C6-C7-F8 174°; C2 on C4 equatorial; C7 on C6 axial, 4.22
4: O1-C2-O3-H14 -2°; O1-C2-C4-C5 -8°; C5-C6-C7-F8 -59°, 5.38
5: O1-C2-O3-H14 -2°; O1-C2-C4-C5 -29°; C5-C6-C7-F8 174°, 6.82

## O=C(O)[C@H]1C[C@@H](C(F)(F)F)CCS1

1: O1-C2-O3-H14 -1°; O1-C2-C4-C5 -7°; C5-C6-C7-F8 63°; C2 on C4 equatorial; C7 on C6 equatorial, 0.00
2: O1-C2-O3-H14 0°; O1-C2-C4-C5 -113°; C5-C6-C7-F8 -176°; C2 on C4 equatorial; C7 on C6 equatorial, 0.38
3: O1-C2-O3-H14 -3°; O1-C2-C4-C5 -32°; C5-C6-C7-F8 -62°, 1.98
4: O1-C2-O3-H14 2°; O1-C2-C4-C5 130°; C5-C6-C7-F8 -63°, 3.05
5: O1-C2-O3-H14 -2°; O1-C2-C4-C5 -9°; C5-C6-C7-F8 -172°, 3.53